Calculated bond strengths (gas phase, 298.15 K, ±0.02 eV)

OCc1cnc[nH]1:

bond: radicals formed | bond dissociation enthalpy (eV)
- C-O: hydroxyl radical, [OH] + [CH2]c1cnc[nH]1 | 3.501
- C-H: O[CH]c1cnc[nH]1 + hydrogen atom, [H] | 3.667
- N-H: OCC1=CN=C[N]1 + hydrogen atom, [H] | 4.046
- O-H: [O]Cc1cnc[nH]1 + hydrogen atom, [H] | 4.597
- C-C: [CH2]O + [c]1cnc[nH]1 | 4.699
- C-H: OCc1cn[c][nH]1 + hydrogen atom, [H] | 5.057
- C-H: OCc1[c]nc[nH]1 + hydrogen atom, [H] | 5.091

NC(=O)C(=O)c1ccncc1:

- C-C: N[C]=O + O=[C]c1ccncc1 | 3.422
- C-C: NC(=O)[C]=O + [c]1ccncc1 | 4.290
- C-N: amino radical, [NH2] + O=[C]C(=O)c1ccncc1 | 4.299
- C-H: NC(=O)C(=O)c1c[c]ncc1 + hydrogen atom, [H] | 4.676
- C-H: NC(=O)C(=O)c1[c]cncc1 + hydrogen atom, [H] | 4.907
- N-H: [NH]C(=O)C(=O)c1ccncc1 + hydrogen atom, [H] | 5.063

CSCC(=O)C[N+](=O)[O-]:

- C-N: [CH2]C(=O)CSC + O=[N+][O-] | 2.204
- C-S: C[S] + [CH2]C(=O)C[N+](=O)[O-] | 2.894
- C-S: methyl radical, [CH3] + O=C(C[S])C[N+](=O)[O-] | 3.267
- C-C: [CH2]SC + O=[C]C[N+](=O)[O-] | 3.389
- C-C: CSC[C]=O + [CH2][N+](=O)[O-] | 3.494
- C-H: CS[CH]C(=O)C[N+](=O)[O-] + hydrogen atom, [H] | 3.579
- C-H: [CH2]SCC(=O)C[N+](=O)[O-] + hydrogen atom, [H] | 4.105
- C-H: CSCC(=O)[CH][N+](=O)[O-] + hydrogen atom, [H] | 4.114

C#CCN(C)C(=O)CC1CC1:

- C-N: C#C[CH2] + C[N]C(=O)CC1CC1 | 3.298
- C-H: C#C[CH]N(C)C(=O)CC1CC1 + hydrogen atom, [H] | 3.525
- C-C: C#CCN(C)[C]=O + [CH2]C1CC1 | 3.564
- C-N: C#CC[N]C(=O)CC1CC1 + methyl radical, [CH3] | 3.874
- C-N: C#CC[N]C + O=[C]CC1CC1 | 3.929
- C-H: C#CCN(C)C(=O)[CH]C1CC1 + hydrogen atom, [H] | 3.934
- C-H: C#CCN([CH2])C(=O)CC1CC1 + hydrogen atom, [H] | 4.021
- C-C: C#CCN(C)C([CH2])=O + [CH]1CC1 | 4.113
- C-H: C#CCN(C)C(=O)C[C]1CC1 + hydrogen atom, [H] | 4.587
- C-H: C#CCN(C)C(=O)CC1[CH]C1 + hydrogen atom, [H] | 4.710
- C-C: [C]#C + [CH2]N(C)C(=O)CC1CC1 | 5.033
- C-H: [C]#CCN(C)C(=O)CC1CC1 + hydrogen atom, [H] | 5.759

c1ccc(C2CCCC(c3ccccc3)C2)cc1:

- C-H: c1ccc([C]2CCCC(c3ccccc3)C2)cc1 + hydrogen atom, [H] | 3.827
- C-H: [CH]1C(c2ccccc2)CCCC1c1ccccc1 + hydrogen atom, [H] | 4.285
- C-H: [CH]1CC(c2ccccc2)CC(c2ccccc2)C1 + hydrogen atom, [H] | 4.289
- C-H: [CH]1CCC(c2ccccc2)CC1c1ccccc1 + hydrogen atom, [H] | 4.291
- C-C: phenyl radical, [c]1ccccc1 + [CH]1CCCC(c2ccccc2)C1 | 4.423
- C-H: [c]1ccccc1C1CCCC(c2ccccc2)C1 + hydrogen atom, [H] | 4.848
- C-H: [c]1cccc(C2CCCC(c3ccccc3)C2)c1 + hydrogen atom, [H] | 4.871
- C-H: [c]1ccc(C2CCCC(c3ccccc3)C2)cc1 + hydrogen atom, [H] | 4.893